Vibrations, calculated (gas phase, harmonic):

C=C[C@@H]1CCO[C@H](Sc2ccccc2CCC(F)F)C1, C16H20F2OS

Harmonic vibrations (cm^-1): 23, 36, 40, 59, 64, 72, 87, 136, 149, 154, 173, 180, 232, 249, 268, 298, 318, 363, 376, 383, 411, 436, 452, 472, 487, 498, 527, 544, 575, 589, 607, 670, 689, 746, 766, 794, 816, 822, 831, 887, 890, 897, 939, 963, 972, 974, 977, 1001, 1002, 1024, 1032, 1056, 1061, 1077, 1085, 1092, 1106, 1115, 1129, 1154, 1155, 1177, 1192, 1194, 1210, 1226, 1236, 1260, 1284, 1292, 1299, 1312, 1320, 1329, 1344, 1361, 1365, 1373, 1374, 1400, 1412, 1413, 1450, 1459, 1472, 1478, 1484, 1491, 1496, 1508, 1512, 1614, 1638, 1692, 2982, 2985, 2989, 3037, 3039, 3058, 3070, 3090, 3094, 3105, 3114, 3118, 3136, 3147, 3156, 3177, 3181, 3194, 3207, 3242
Zero-point energy: 208.4 kcal/mol
Entropy at 298.15 K (vibrations below 60 cm^-1 counted as 60): 598.7 J/(mol K)
Rotational constants (GHz): 0.468, 0.203, 0.165

C=C[C@@H]1CCO[C@H]([Si](C)(C)C)C1, C10H20OSi

Harmonic vibrations (cm^-1): 30, 63, 73, 103, 128, 136, 152, 157, 171, 185, 188, 217, 245, 278, 310, 324, 355, 400, 474, 510, 551, 630, 676, 678, 699, 705, 732, 764, 789, 826, 859, 865, 874, 881, 904, 934, 968, 976, 1018, 1024, 1053, 1102, 1122, 1129, 1169, 1206, 1240, 1280, 1284, 1285, 1288, 1294, 1308, 1323, 1333, 1353, 1375, 1390, 1407, 1457, 1461, 1462, 1465, 1468, 1470, 1474, 1479, 1486, 1504, 1691, 2921, 2978, 3010, 3019, 3026, 3030, 3031, 3031, 3073, 3082, 3100, 3108, 3110, 3111, 3112, 3120, 3122, 3130, 3142, 3232
Zero-point energy: 175.4 kcal/mol
Entropy at 298.15 K (vibrations below 60 cm^-1 counted as 60): 519.1 J/(mol K)
Rotational constants (GHz): 1.331, 0.458, 0.393

C=C[C@@H]1CCO[C@@H]([Si](C)(C)CCO[C@@H]2CNc3c[nH]cc32)CN1, C17H29N3O2Si

Harmonic vibrations (cm^-1): 23, 30, 35, 56, 59, 65, 87, 94, 105, 113, 140, 152, 156, 164, 180, 182, 205, 210, 229, 250, 266, 274, 289, 296, 321, 359, 363, 380, 416, 428, 442, 478, 484, 516, 538, 576, 603, 612, 627, 651, 668, 676, 682, 697, 705, 716, 720, 760, 774, 779, 797, 809, 832, 856, 863, 877, 885, 896, 904, 930, 938, 939, 962, 994, 1013, 1020, 1024, 1047, 1052, 1057, 1061, 1069, 1081, 1090, 1111, 1118, 1136, 1167, 1176, 1193, 1214, 1220, 1229, 1232, 1237, 1253, 1273, 1281, 1286, 1293, 1312, 1316, 1325, 1326, 1340, 1341, 1359, 1363, 1377, 1385, 1404, 1404, 1417, 1420, 1443, 1454, 1459, 1463, 1467, 1469, 1472, 1477, 1478, 1492, 1496, 1500, 1504, 1534, 1567, 1652, 1695, 2944, 2944, 2968, 3013, 3020, 3021, 3024, 3025, 3029, 3031, 3032, 3050, 3078, 3085, 3089, 3094, 3100, 3105, 3114, 3116, 3127, 3129, 3155, 3238, 3263, 3272, 3532, 3578, 3690
Zero-point energy: 281.1 kcal/mol
Entropy at 298.15 K (vibrations below 60 cm^-1 counted as 60): 696.1 J/(mol K)
Rotational constants (GHz): 0.262, 0.249, 0.155